# Calculated bonds broken and formed (gas phase, 298.15 K, bond dissociation enthalpies in kcal/mol, machine-learned potential, ±0.5 kcal/mol)

O=C(CC1CCC1)OO + [H][H] -> O=CCC1CCC1 + OO
Broken: C-O in O=C(CC1CCC1)OO 82.7, H-H in [H][H] 104.1
Formed: C-H in O=CCC1CCC1 89.0, O-H in OO 86.9
ΔH = 186.8 - 175.9 = 10.9 kcal/mol

Cc1ccnc(Br)c1 + O -> Oc1ccnc(Br)c1 + C
Broken: C-C in Cc1ccnc(Br)c1 104.0, O-H in O 118.6
Formed: C-O in Oc1ccnc(Br)c1 112.8, C-H in C 104.7
ΔH = 222.6 - 217.5 = 5.1 kcal/mol